**Effects of one substituent, calculated (gas phase, 298.15 K, ±2 kJ/mol)**

Bond dissociation enthalpy:

substituent: molecule; product; bond dissociation enthalpy (kJ/mol)
- vinyl: C=CCNS(=O)(=O)CC(C)C; [CH2]C=C + CC(C)CS([NH])(=O)=O; 306.6
- methylthio: CSCNS(=O)(=O)CC(C)C; [CH2]SC + CC(C)CS([NH])(=O)=O; 340.3
- acetyl: CC(=O)CNS(=O)(=O)CC(C)C; [CH2]C(C)=O + CC(C)CS([NH])(=O)=O; 349.0
- methyl: CCNS(=O)(=O)CC(C)C; [CH2]C + CC(C)CS([NH])(=O)=O; 367.9
- chloro: CC(C)CS(=O)(=O)NCCl; CC(C)CS([NH])(=O)=O + [CH2]Cl; 370.1
- ethyl: CCCNS(=O)(=O)CC(C)C; [CH2]CC + CC(C)CS([NH])(=O)=O; 370.5
- bromo: CC(C)CS(=O)(=O)NCBr; CC(C)CS([NH])(=O)=O + [CH2]Br; 372.4
- aminomethyl: CC(C)CS(=O)(=O)NCCN; CC(C)CS([NH])(=O)=O + [CH2]CN; 380.5

- 2-furyl: COC(CS(C)(=O)=O)(OC)c1ccco1; C[O] + CO[C](CS(C)(=O)=O)c1ccco1; 303.3
- methylthio: COC(CS(C)(=O)=O)(OC)SC; C[O] + CO[C](CS(C)(=O)=O)SC; 339.4
- fluoromethyl: COC(CF)(CS(C)(=O)=O)OC; C[O] + CO[C](CF)CS(C)(=O)=O; 347.8
- methoxymethyl: COCC(CS(C)(=O)=O)(OC)OC; COC[C](CS(C)(=O)=O)OC + C[O]; 358.1
- allyl: C=CCC(CS(C)(=O)=O)(OC)OC; C=CC[C](CS(C)(=O)=O)OC + C[O]; 361.2
- H: COC(CS(C)(=O)=O)OC; C[O] + CO[CH]CS(C)(=O)=O; 361.5
- hydroxy: COC(O)(CS(C)(=O)=O)OC; C[O] + CO[C](O)CS(C)(=O)=O; 381.6

Proton affinity:

substituent: molecule; product; proton affinity (kJ/mol)
- methylsulfonyl: CS(=O)(=O)C1=NOCC1; CS(=O)(=O)C1=N[OH+]CC1; 752.2
- 4-cyanophenyl: N#Cc1ccc(C2=NOCC2)cc1; N#Cc1ccc(C2=N[OH+]CC2)cc1; 778.8
- 4-pyridyl: c1cc(C2=NOCC2)ccn1; c1cc(C2=N[OH+]CC2)ccn1; 782.9
- 4-(trifluoromethyl)phenyl: FC(F)(F)c1ccc(C2=NOCC2)cc1; FC(F)(F)c1ccc(C2=N[OH+]CC2)cc1; 787.7
- oxiranyl: C1CC(C2CO2)=NO1; C1CC(C2CO2)=N[OH+]1; 796.2
- vinyl: C=CC1=NOCC1; C=CC1=N[OH+]CC1; 796.4
- phenyl: c1ccc(C2=NOCC2)cc1; c1ccc(C2=N[OH+]CC2)cc1; 810.0
- dimethylphosphino: CP(C)C1=NOCC1; CP(C)C1=N[OH+]CC1; 825.1